# Tautomeric equilibria (calculated, isolated molecules, 298.15 K, ±0.018 eV)

tautomer A	tautomer B	ΔH (A to B) (eV)	ΔG (A to B) (eV)	B at equilibrium (%)
COC1C=C(O)N(Cl)C1	COC1CC(=O)N(Cl)C1	-0.890	-0.887	>99
COC1C=C(O)N(F)C1	COC1CC(=O)N(F)C1	-0.637	-0.624	>99